# Calculated electron affinities of radicals (gas phase, 298.15 K, from a machine-learned potential, ±2 kJ/mol)

| radical | anion | electron affinity (kJ/mol) |
| --- | --- | --- |
| CC(C)C(CC[O])=NO | CC(C)C(CC[O-])=NO | 210 |
| CC(C)C(CCO)=N[O] | CC(C)C(CCO)=N[O-] | 202 |